## Calculated reaction thermochemistry (isolated molecules, 298.15 K, ±0.03 eV)

{"reaction": "C=C(C)C=CC=CCCl + ClCl = C=C(C=CC=CCCl)CCl + Cl", "heat_of_reaction_ev": -1.146, "delta_g_ev": -1.119}
{"reaction": "C=C(C)C=CC=CCCl + C = C=C(C)C=CC + C=CCCl", "heat_of_reaction_ev": 0.418, "delta_g_ev": 0.324}
{"reaction": "C=C(C)C=CC=CCCl + O = CC(C)(O)C=CC=CCCl", "heat_of_reaction_ev": -0.350, "delta_g_ev": 0.139}
{"reaction": "C=C(C)C=CC=CCCl + [H][H] = C=C(C)C=CCCCCl", "heat_of_reaction_ev": -1.081, "delta_g_ev": -0.686}
{"reaction": "O=C1CC(=O)N(OC(F)(F)F)C(=O)N1 + ClCl = O=C1NC(=O)N(OC(F)(F)F)C(=O)C1Cl + Cl", "heat_of_reaction_ev": -0.870, "delta_g_ev": -0.833}
{"reaction": "CC(=O)c1ncc(O)cn1 + ClCl = CC(=O)c1ncc(O)c(Cl)n1 + Cl", "heat_of_reaction_ev": -1.409, "delta_g_ev": -1.374}
{"reaction": "CC(=O)c1ncc(O)cn1 + C#N = CC(O)(C#N)c1ncc(O)cn1", "heat_of_reaction_ev": -0.581, "delta_g_ev": -0.077}
{"reaction": "CC(=O)c1ncc(O)cn1 + ClCl = O=C(CCl)c1ncc(O)cn1 + Cl", "heat_of_reaction_ev": -1.054, "delta_g_ev": -1.025}
{"reaction": "CC(=O)c1ncc(O)cn1 + [H][H] = CC(O)c1ncc(O)cn1", "heat_of_reaction_ev": -0.806, "delta_g_ev": -0.413}
{"reaction": "CN(C)c1csc(C2CC2)n1 + O[N+](=O)[O-] = CN(C)c1nc(C2CC2)sc1[N+](=O)[O-] + O", "heat_of_reaction_ev": -1.091, "delta_g_ev": -1.026}
{"reaction": "CN(C)c1csc(C2CC2)n1 + ClCl = CN(CCl)c1csc(C2CC2)n1 + Cl", "heat_of_reaction_ev": -1.465, "delta_g_ev": -1.431}
{"reaction": "CN(C)c1csc(C2CC2)n1 + [H][H] = CC(C)c1nc(N(C)C)cs1", "heat_of_reaction_ev": -1.577, "delta_g_ev": -1.236}
{"reaction": "CN(C)c1csc(C2CC2)n1 + [H][H] = CCCc1nc(N(C)C)cs1", "heat_of_reaction_ev": -1.520, "delta_g_ev": -1.182}
{"reaction": "CCCNC(=O)NCC1CC1 + [H][H] = CCCCNC(=O)NCCC", "heat_of_reaction_ev": -1.532, "delta_g_ev": -1.207}
{"reaction": "CCCNC(=O)NCC1CC1 + C = CC1CC1 + CCCNC(=O)NC", "heat_of_reaction_ev": 0.209, "delta_g_ev": 0.093}
{"reaction": "CCCNC(=O)NCC1CC1 + O = CCCN + O=C(O)NCC1CC1", "heat_of_reaction_ev": 0.149, "delta_g_ev": 0.075}
{"reaction": "CCCNC(=O)NCC1CC1 + O = CCCNC(=O)O + NCC1CC1", "heat_of_reaction_ev": 0.138, "delta_g_ev": 0.053}
{"reaction": "Cc1ccc2ccc(N)cc2n1 + O[N+](=O)[O-] = Cc1ccc2c([N+](=O)[O-])cc(N)cc2n1 + O", "heat_of_reaction_ev": -1.187, "delta_g_ev": -1.125}
{"reaction": "Cc1ccc2ccc(N)cc2n1 + ClCl = Nc1ccc2ccc(CCl)nc2c1 + Cl", "heat_of_reaction_ev": -1.162, "delta_g_ev": -1.116}
{"reaction": "Cc1ccc2ccc(N)cc2n1 + ClCl = Cc1nc2cc(N)ccc2cc1Cl + Cl", "heat_of_reaction_ev": -1.267, "delta_g_ev": -1.220}
{"reaction": "Cc1ccc2ccc(N)cc2n1 + O[N+](=O)[O-] = Cc1ccc2cc([N+](=O)[O-])c(N)cc2n1 + O", "heat_of_reaction_ev": -1.320, "delta_g_ev": -1.245}
{"reaction": "CSc1cccc(NC(C=O)C(N)=O)c1C + OO = Cc1c(NC(C=O)C(N)=O)cccc1S(C)=O + O", "heat_of_reaction_ev": -2.211, "delta_g_ev": -2.139}
{"reaction": "CSc1cccc(NC(C=O)C(N)=O)c1C + CO = COC(O)C(Nc1cccc(SC)c1C)C(N)=O", "heat_of_reaction_ev": -0.429, "delta_g_ev": 0.125}
{"reaction": "CSc1cccc(NC(C=O)C(N)=O)c1C + [H][H] = CSc1cccc(NC(CO)C(N)=O)c1C", "heat_of_reaction_ev": -0.752, "delta_g_ev": -0.391}
{"reaction": "CSc1cccc(NC(C=O)C(N)=O)c1C + OO = CSc1cccc(NC(C(N)=O)C(=O)O)c1C + O", "heat_of_reaction_ev": -3.856, "delta_g_ev": -3.758}
{"reaction": "NC(=O)c1cccc(N(CNO)C(F)F)c1N + ClCl = NC(=O)c1ccc(Cl)c(N(CNO)C(F)F)c1N + Cl", "heat_of_reaction_ev": -1.139, "delta_g_ev": -1.104}
{"reaction": "NC(=O)c1cccc(N(CNO)C(F)F)c1N + ClCl = NC(=O)c1cc(Cl)cc(N(CNO)C(F)F)c1N + Cl", "heat_of_reaction_ev": -1.004, "delta_g_ev": -0.961}
{"reaction": "NC(=O)c1cccc(N(CNO)C(F)F)c1N + ClCl = NC(=O)c1cccc(N(CNO)C(F)(F)Cl)c1N + Cl", "heat_of_reaction_ev": -1.175, "delta_g_ev": -1.130}
{"reaction": "NC(=O)c1cccc(N(CNO)C(F)F)c1N + O[N+](=O)[O-] = NC(=O)c1cc([N+](=O)[O-])cc(N(CNO)C(F)F)c1N + O", "heat_of_reaction_ev": -1.306, "delta_g_ev": -1.240}